## Calculated effects of one substituent (isolated molecules, 298.15 K, from a machine-learned potential, ±2 kJ/mol)

### Bond dissociation enthalpy

| substituent | molecule | product | bond dissociation enthalpy (kJ/mol) |
| --- | --- | --- | --- |
| 2-thienyl | NC(Cc1ccc(F)cc1)c1cccs1 | [NH2] + Fc1ccc(C[CH]c2cccs2)cc1 | 306.2 |
| 4-aminophenyl | Nc1ccc(C(N)Cc2ccc(F)cc2)cc1 | Nc1ccc([CH]Cc2ccc(F)cc2)cc1 + [NH2] | 316.9 |
| cyano | N#CC(N)Cc1ccc(F)cc1 | N#C[CH]Cc1ccc(F)cc1 + [NH2] | 333.0 |
| trimethylsilyl | C[Si](C)(C)C(N)Cc1ccc(F)cc1 | C[Si](C)(C)[CH]Cc1ccc(F)cc1 + [NH2] | 340.6 |
| mercapto | NC(S)Cc1ccc(F)cc1 | [NH2] + Fc1ccc(C[CH]S)cc1 | 342.3 |
| H | NCCc1ccc(F)cc1 | [NH2] + [CH2]Cc1ccc(F)cc1 | 363.1 |
| hydroxymethyl | NC(CO)Cc1ccc(F)cc1 | [NH2] + OC[CH]Cc1ccc(F)cc1 | 372.4 |
| hydroxy | NC(O)Cc1ccc(F)cc1 | [NH2] + O[CH]Cc1ccc(F)cc1 | 373.6 |

| substituent | molecule | product | bond dissociation enthalpy (kJ/mol) |
| --- | --- | --- | --- |
| ethynyl | C#CCN(C)C(=O)CP(C)C | C#C[CH]N(C)C(=O)CP(C)C + [H] | 343.5 |
| acetyl | CC(=O)CN(C)C(=O)CP(C)C | CC(=O)[CH]N(C)C(=O)CP(C)C + [H] | 379.0 |
| H | CN(C)C(=O)CP(C)C | [CH2]N(C)C(=O)CP(C)C + [H] | 387.9 |
| nitro | CN(C[N+](=O)[O-])C(=O)CP(C)C | CN([CH][N+](=O)[O-])C(=O)CP(C)C + [H] | 389.6 |
| allyl | C=CCCN(C)C(=O)CP(C)C | C=CC[CH]N(C)C(=O)CP(C)C + [H] | 396.0 |
| trifluoromethyl | CN(CC(F)(F)F)C(=O)CP(C)C | CN([CH]C(F)(F)F)C(=O)CP(C)C + [H] | 398.6 |

### Proton affinity

| substituent | molecule | product | proton affinity (kJ/mol) |
| --- | --- | --- | --- |
| fluoro | N#Cc1ccnc(F)n1 | N#Cc1cc[nH+]c(F)n1 | 803.8 |
| H | N#Cc1ccncn1 | N#Cc1cc[nH+]cn1 | 839.1 |
| hydroxy | N#Cc1ccnc(O)n1 | N#Cc1cc[nH+]c(O)n1 | 851.5 |
| 4-(trifluoromethyl)phenyl | N#Cc1ccnc(-c2ccc(C(F)(F)F)cc2)n1 | N#Cc1cc[nH+]c(-c2ccc(C(F)(F)F)cc2)n1 | 854.9 |
| amino | N#Cc1ccnc(N)n1 | N#Cc1cc[nH+]c(N)n1 | 869.1 |
| methoxy | COc1nccc(C#N)n1 | COc1nc(C#N)cc[nH+]1 | 873.6 |
| phenyl | N#Cc1ccnc(-c2ccccc2)n1 | N#Cc1cc[nH+]c(-c2ccccc2)n1 | 879.0 |
| hydroxymethyl | N#Cc1ccnc(CO)n1 | N#Cc1cc[nH+]c(CO)n1 | 879.1 |